Bonds broken and formed, computed (isolated molecules, 298.15 K, bond dissociation enthalpies in kJ/mol, from a machine-learned potential, ±1.8 kJ/mol):

[SiH3]CPCCl + F -> FPCCl + C[SiH3]: ΔH -33 kJ/mol
  broken: P-C in [SiH3]CPCCl 308, F-H in F 570
  formed: P-F in FPCCl 486, C-H in C[SiH3] 425

NCC[SiH2]N + N -> NC[SiH2]N + CN: ΔH 65 kJ/mol
  broken: C-C in NCC[SiH2]N 339, N-H in N 449
  formed: C-N in NC[SiH2]N 335, C-H in CN 388

ClCC1CCO1 + CCl -> C + ClCC1CC(Cl)O1: ΔH -40 kJ/mol
  broken: H-C in ClCC1CCO1 401, C-Cl in CCl 350
  formed: H-C in C 438, C-Cl in ClCC1CC(Cl)O1 353